# Reaction energies (calculated, gas phase, 298.15 K, machine-learned potential, ±3 kJ/mol)

| reaction | type | heat of reaction (kJ/mol) |
| --- | --- | --- |
| CSc1ccc(Cl)c(C(=O)OCN)c1 + Cl ⇌ CSc1cccc(C(=O)OCN)c1 + ClCl | reverse of the chlorination of the aromatic ring | 100.6 |
| CS(=O)c1cccc(C(=O)OCN)c1 + O ⇌ CSc1cccc(C(=O)OCN)c1 + OO | reverse of the oxidation of the sulfur atom with hydrogen peroxide | 210.0 |
| CSc1cc(C(=O)OCN)ccc1Cl + Cl ⇌ CSc1cccc(C(=O)OCN)c1 + ClCl | reverse of the chlorination of the aromatic ring | 113.9 |
| CSc1cccc(C(=O)O)c1 + NCO ⇌ CSc1cccc(C(=O)OCN)c1 + O | reverse of the hydrolysis of the C(=O)-O bond | -16.9 |